# Reaction thermochemistry (calculated, isolated molecules, 298.15 K, ±4 kJ/mol)

| reaction | type | ΔH (kJ/mol) | ΔG (kJ/mol) |
| --- | --- | --- | --- |
| C[Si](C)(C)c1ccc(C(=O)OC2CCCNC2)cc1 + ClCl (chlorine) = C[Si](C)(C)c1ccc(C(=O)OC2CNCCC2Cl)cc1 + Cl (hydrogen chloride) | chlorination of a saturated carbon | -127 | -123 |
| C[Si](C)(C)c1ccc(C(N)=O)c2cnccc12 + C (methane) = Cc1ccc([Si](C)(C)C)c2ccncc12 + NC=O (formamide) | exchange of groups with methane | 23 | 12 |
| C[Si](C)(C)c1ccc(C(N)=O)cc1N + ClCl (chlorine) = C[Si](C)(CCl)c1ccc(C(N)=O)cc1N + Cl (hydrogen chloride) | chlorination of a saturated carbon | -109 | -106 |
| C[Si](C)(C)c1ccc(CO)c2ccc(CN)c(Br)c12 + O[N+](=O)[O-] (nitric acid) = C[Si](C)(C)c1cc([N+](=O)[O-])c(CO)c2ccc(CN)c(Br)c12 + O (water) | nitration of the aromatic ring with nitric acid | -120 | -111 |
| C[Si](C)(C)c1ccc2c(c1)CCC(OC(=O)c1ccsn1)CC2 + ClCl (chlorine) = C[Si](C)(C)c1ccc2c(c1)CCC(OC(=O)c1nscc1Cl)CC2 + Cl (hydrogen chloride) | chlorination of the aromatic ring | -97 | -93 |
| C[Si](C)(C)c1ccc2ccccc2c1NO + O[N+](=O)[O-] (nitric acid) = C[Si](C)(C)c1ccc2c([N+](=O)[O-])cccc2c1NO + O (water) | nitration of the aromatic ring with nitric acid | -112 | -105 |